## Bond strengths, calculated (isolated molecules, 298.15 K, from a machine-learned potential, ±0.6 kcal/mol)

### CCc1cccc2ccc(F)cc12

bond: radicals formed; bond dissociation enthalpy (kcal/mol)
C-C: [CH3] + [CH2]c1cccc2ccc(F)cc12; 76.3
C-H: C[CH]c1cccc2ccc(F)cc12 + [H]; 86.6
C-H: [CH2]Cc1cccc2ccc(F)cc12 + [H]; 101.3
C-C: [CH2]C + Fc1ccc2ccc[c]c2c1; 102.4
C-H: CCc1[c]ccc2ccc(F)cc12 + [H]; 112.3
C-H: CCc1c[c]cc2ccc(F)cc12 + [H]; 112.8
C-H: CCc1cc[c]c2ccc(F)cc12 + [H]; 113.3
C-H: CCc1cccc2[c]cc(F)cc12 + [H]; 113.3
C-H: CCc1cccc2ccc(F)[c]c12 + [H]; 114.6
C-H: CCc1cccc2c[c]c(F)cc12 + [H]; 115.2
C-F: CCc1cccc2cc[c]cc12 + [F]; 126.6

### CCc1cccc2ccc(N(C)C)cc12

C-N: CCc1cccc2ccc([N]C)cc12 + [CH3]; 68.6
C-C: [CH3] + [CH2]c1cccc2ccc(N(C)C)cc12; 76.2
C-H: C[CH]c1cccc2ccc(N(C)C)cc12 + [H]; 86.8
C-H: [CH2]N(C)c1ccc2cccc(CC)c2c1 + [H]; 90.3
C-N: CCc1cccc2cc[c]cc12 + C[N]C; 95.0
C-H: [CH2]Cc1cccc2ccc(N(C)C)cc12 + [H]; 101.2
C-C: [CH2]C + CN(C)c1ccc2ccc[c]c2c1; 102.0
C-H: CCc1cccc2ccc(N(C)C)[c]c12 + [H]; 111.1
C-H: CCc1cccc2c[c]c(N(C)C)cc12 + [H]; 111.1
C-H: CCc1[c]ccc2ccc(N(C)C)cc12 + [H]; 112.3
C-H: CCc1cccc2[c]cc(N(C)C)cc12 + [H]; 112.7
C-H: CCc1c[c]cc2ccc(N(C)C)cc12 + [H]; 112.7
C-H: CCc1cc[c]c2ccc(N(C)C)cc12 + [H]; 113.1